Heats of reaction, calculated (gas phase, 298.15 K, from a machine-learned potential, ±2 kJ/mol):

reaction: type; ΔH (kJ/mol)
CC1CC1 + CP → PCC1CC1 + C: reverse of the exchange of groups with methane; -10
CC(C)CP → PCC1CC1 + [H][H]: reverse of the opening of the three-membered ring with hydrogen; 156
PCC1CC1Cl + Cl → PCC1CC1 + ClCl: reverse of the chlorination of a saturated carbon; 118
CCCCP → PCC1CC1 + [H][H]: reverse of the opening of the three-membered ring with hydrogen; 151
PC(Cl)C1CC1 + Cl → PCC1CC1 + ClCl: reverse of the chlorination of a saturated carbon; 120
PCC1CCC1Cl + Cl → PCC1CCC1 + ClCl: reverse of the chlorination of a saturated carbon; 137
CCCCCP → PCC1CCC1 + [H][H]: reverse of the opening of the four-membered ring with hydrogen; 137
CC1CCC1 + CP → PCC1CCC1 + C: reverse of the exchange of groups with methane; -12
PCC1CC(Cl)C1 + Cl → PCC1CCC1 + ClCl: reverse of the chlorination of a saturated carbon; 134
CCC(C)CP → PCC1CCC1 + [H][H]: reverse of the opening of the four-membered ring with hydrogen; 141
PCC(Cl)c1ccccc1 + Cl → PCCc1ccccc1 + ClCl: reverse of the chlorination of a saturated carbon; 127
PCCc1cccc(Cl)c1 + Cl → PCCc1ccccc1 + ClCl: reverse of the chlorination of the aromatic ring; 124
CCc1ccccc1 + CP → PCCc1ccccc1 + C: reverse of the exchange of groups with methane; -11
O=[N+]([O-])c1ccccc1CCP + O → PCCc1ccccc1 + O[N+](=O)[O-]: reverse of the nitration of the aromatic ring with nitric acid; 120
PC(Cl)Cc1ccccc1 + Cl → PCCc1ccccc1 + ClCl: reverse of the chlorination of a saturated carbon; 120
PCCc1ccc(Cl)cc1 + Cl → PCCc1ccccc1 + ClCl: reverse of the chlorination of the aromatic ring; 123
CCP + Cc1ccccc1 → PCCc1ccccc1 + C: reverse of the exchange of groups with methane; -13
O=[N+]([O-])c1ccc(CCP)cc1 + O → PCCc1ccccc1 + O[N+](=O)[O-]: reverse of the nitration of the aromatic ring with nitric acid; 129